Deprotonation enthalpies, calculated (isolated molecules, 298.15 K, from a machine-learned potential, ±0.5 kcal/mol)

COC(=O)N1CC(C(C)C)CC1=O:

ion formed: atom | deprotonation enthalpy (kcal/mol)
COC(=O)N1CC(C(C)C)[CH-]C1=O: C | 362.2

C#CCC(CN)CCc1ccccc1:

[C-]#CCC(CN)CCc1ccccc1: C | 372.9
C#CCC(C[NH-])CCc1ccccc1: N | 385.7

CC(=O)C1CCC(C(C)=O)C1:

[CH2-]C(=O)C1CCC(C(C)=O)C1: C | 359.1
CC(=O)[C-]1CCC(C(C)=O)C1: C | 361.2

Nc1cccc(C(=O)CCl)c1:

Nc1cccc(C(=O)[CH-]Cl)c1: C | 352.4
[NH-]c1cccc(C(=O)CCl)c1: N | 355.8

O=C(CCO)c1cccc(C2CC2)c1:

O=C([CH-]CO)c1cccc(C2CC2)c1: C | 354.0
O=C(CC[O-])c1cccc(C2CC2)c1: O | 362.0

CC1CCN(Cl)C(=O)C1:

CC1[CH-]C(=O)N(Cl)CC1: C | 365.4

C[Si](C)(C)c1ccnc(O)c1:

C[Si](C)(C)c1ccnc([O-])c1: O | 346.7

CC(=O)Nc1ncccc1C1CO1:

CC(=O)[N-]c1ncccc1C1CO1: N | 345.2
[CH2-]C(=O)Nc1ncccc1C1CO1: C | 361.8

COC(=O)c1cc(F)[nH]n1:

COC(=O)c1cc(F)[n-]n1: N | 333.4

O=C(O)CC(=O)c1ncon1:

O=C(O)[CH-]C(=O)c1ncon1: C | 321.0
O=C([O-])CC(=O)c1ncon1: O | 332.0